Computed positions (Å), molecules relaxed and distorted. Atoms in the order of the SMILES, hydrogens last

**C=C(C)c1nccc(-c2ccccc2)n1**

Relaxed:
atom,x (Å),y (Å),z (Å)
C1,-2.92,2.38,2.20
C2,-2.25,1.84,1.18
C3,-2.60,2.12,-0.25
C4,-1.11,0.92,1.43
N5,-0.79,0.66,2.70
C6,0.23,-0.18,2.88
C7,0.93,-0.75,1.83
C8,0.53,-0.41,0.54
C9,1.18,-0.95,-0.67
C10,0.50,-0.94,-1.89
C11,1.09,-1.46,-3.03
C12,2.38,-1.98,-2.98
C13,3.07,-1.98,-1.77
C14,2.48,-1.47,-0.63
N15,-0.50,0.43,0.35
H16,-2.64,2.15,3.22
H17,-3.75,3.05,2.02
H18,-3.43,2.83,-0.30
H19,-1.74,2.54,-0.79
H20,-2.88,1.21,-0.77
H21,0.49,-0.40,3.91
H22,1.73,-1.45,2.01
H23,-0.50,-0.53,-1.92
H24,0.55,-1.45,-3.97
H25,2.84,-2.38,-3.87
H26,4.08,-2.37,-1.73
H27,3.04,-1.46,0.30

2.40 eV higher:
atom,x (Å),y (Å),z (Å)
C1,-2.85,2.42,2.16
C2,-2.23,1.82,1.18
C3,-2.66,2.09,-0.22
C4,-1.08,0.93,1.45
N5,-0.76,0.62,2.82
C6,0.24,-0.30,2.84
C7,0.88,-0.70,1.81
C8,0.55,-0.50,0.49
C9,1.20,-0.94,-0.62
C10,0.47,-0.99,-1.85
C11,1.05,-1.46,-2.99
C12,2.39,-1.95,-2.93
C13,3.09,-2.02,-1.72
C14,2.52,-1.53,-0.66
N15,-0.51,0.42,0.39
H16,-2.66,2.13,3.27
H17,-3.72,3.06,2.03
H18,-3.34,2.86,-0.31
H19,-1.74,2.57,-0.78
H20,-2.88,1.19,-0.73
H21,0.50,-0.35,3.93
H22,1.77,-1.43,2.01
H23,-0.52,-0.54,-1.96
H24,0.50,-1.48,-3.96
H25,2.84,-2.39,-3.88
H26,4.02,-2.41,-1.78
H27,3.07,-1.42,0.29

**Cc1ccc(/C=C/C=C/C=C/[N+](=O)[O-])cc1**

0.82 eV higher:
atom,x (Å),y (Å),z (Å)
C1,-0.48,-1.35,-5.73
C2,-0.52,-0.83,-4.31
C3,-1.26,0.24,-3.94
C4,-1.31,0.65,-2.56
C5,-0.53,0.00,-1.60
C6,-0.60,0.54,-0.26
C7,0.12,0.05,0.83
C8,0.00,0.65,2.13
C9,0.72,0.25,3.21
C10,0.56,0.89,4.51
C11,1.20,0.51,5.61
N12,1.07,1.19,6.79
O13,0.23,2.11,6.89
O14,1.74,0.76,7.78
C15,0.26,-1.06,-1.98
C16,0.24,-1.43,-3.33
H17,-0.40,-0.47,-6.41
H18,-1.41,-1.85,-5.97
H19,0.28,-2.01,-5.90
H20,-1.86,0.74,-4.65
H21,-1.95,1.52,-2.32
H22,-1.21,1.34,-0.11
H23,0.83,-0.75,0.73
H24,-0.66,1.48,2.25
H25,1.38,-0.56,3.13
H26,-0.15,1.69,4.61
H27,1.98,-0.30,5.64
H28,0.84,-1.58,-1.29
H29,0.87,-2.37,-3.57

Relaxed:
atom,x (Å),y (Å),z (Å)
C1,-0.50,-1.32,-5.73
C2,-0.50,-0.85,-4.30
C3,-1.29,0.23,-3.91
C4,-1.31,0.66,-2.59
C5,-0.54,0.02,-1.61
C6,-0.58,0.52,-0.25
C7,0.12,0.07,0.81
C8,0.01,0.66,2.12
C9,0.70,0.25,3.20
C10,0.56,0.88,4.49
C11,1.24,0.50,5.57
N12,1.06,1.18,6.83
O13,0.27,2.11,6.90
O14,1.73,0.76,7.77
C15,0.25,-1.07,-2.01
C16,0.26,-1.49,-3.33
H17,-0.41,-0.48,-6.42
H18,-1.43,-1.84,-5.97
H19,0.32,-2.00,-5.92
H20,-1.89,0.75,-4.65
H21,-1.92,1.50,-2.31
H22,-1.26,1.35,-0.08
H23,0.82,-0.76,0.70
H24,-0.69,1.49,2.23
H25,1.40,-0.58,3.11
H26,-0.13,1.71,4.59
H27,1.96,-0.30,5.63
H28,0.86,-1.59,-1.28
H29,0.88,-2.34,-3.61